Reaction enthalpies from bond strengths (computed, gas phase, 298.15 K, bond dissociation enthalpies in kJ/mol, from a machine-learned potential, ±2 kJ/mol)

C#Cc1nccc(N)n1 + hydrogen sulfide (S) → C#Cc1nccc(S)n1 + ammonia (N); broken C-N in C#Cc1nccc(N)n1 450.7, S-H in hydrogen sulfide (S) 380.5; formed C-S in C#Cc1nccc(S)n1 356.9, N-H in ammonia (N) 448.6; ΔH 831.2 - 805.5 = 25.7 kJ/mol

CC(C)C=CC[N+](=O)[O-] + hydrogen fluoride (F) → O=[N+]([O-])CF + C=CC(C)C; broken C-C in CC(C)C=CC[N+](=O)[O-] 424.2, F-H in hydrogen fluoride (F) 570.3; formed C-F in O=[N+]([O-])CF 455.2, C-H in C=CC(C)C 464.3; ΔH 994.5 - 919.5 = 75.0 kJ/mol

CC(C=O)C(N)=O + hydrogen bromide (Br) → bromomethane (CBr) + NC(=O)CC=O; broken C-C in CC(C=O)C(N)=O 332.0, Br-H in hydrogen bromide (Br) 364.7; formed C-Br in bromomethane (CBr) 293.5, C-H in NC(=O)CC=O 377.1; ΔH 696.7 - 670.6 = 26.1 kJ/mol